Computed positions (Å), molecules relaxed and distorted. Atoms in the order of the SMILES, hydrogens last

NC(=O)[C@@H]1C[C@@H]1/C=C/C1CC1:

Relaxed:
atom x y z
N1 3.286 0.600 0.763
C2 2.305 0.945 -0.118
O3 1.671 1.979 -0.003
C4 2.091 -0.029 -1.222
C5 1.322 0.430 -2.426
C6 0.669 -0.534 -1.486
C7 -0.457 -0.113 -0.635
C8 -1.419 -0.951 -0.237
C9 -2.556 -0.588 0.636
C10 -2.422 -0.740 2.132
C11 -2.512 0.627 1.512
H12 3.378 1.161 1.591
H13 3.667 -0.326 0.768
H14 2.877 -0.756 -1.374
H15 0.978 1.453 -2.380
H16 1.643 0.072 -3.392
H17 0.633 -1.567 -1.809
H18 -0.477 0.927 -0.337
H19 -1.378 -1.988 -0.559
H20 -3.531 -0.850 0.244
H21 -3.272 -1.110 2.685
H22 -1.457 -1.051 2.504
H23 -1.614 1.226 1.502
H24 -3.427 1.184 1.645

325 meV higher:
atom x y z
N1 3.293 0.606 0.790
C2 2.334 0.969 -0.098
O3 1.642 1.948 0.015
C4 2.051 -0.037 -1.206
C5 1.334 0.414 -2.417
C6 0.684 -0.541 -1.510
C7 -0.453 -0.105 -0.632
C8 -1.426 -0.963 -0.214
C9 -2.577 -0.590 0.669
C10 -2.410 -0.740 2.129
C11 -2.513 0.652 1.530
H12 3.361 1.127 1.599
H13 3.669 -0.341 0.764
H14 2.881 -0.755 -1.374
H15 0.937 1.458 -2.350
H16 1.646 0.077 -3.382
H17 0.637 -1.554 -1.838
H18 -0.465 0.912 -0.343
H19 -1.356 -1.975 -0.541
H20 -3.534 -0.836 0.236
H21 -3.261 -1.108 2.685
H22 -1.449 -1.058 2.505
H23 -1.608 1.248 1.483
H24 -3.442 1.150 1.630

O=C[C@@H](Cl)C[SiH3]:

2228 meV higher:
atom x y z
O1 -2.038 -1.949 -1.446
C2 -0.857 -1.413 -1.487
C3 -0.209 -0.856 -0.170
Cl4 1.444 -1.447 -0.113
C5 -0.053 0.563 -0.276
Si6 0.717 1.328 1.303
H7 -0.361 -1.290 -2.240
H8 -0.812 -1.308 0.635
H9 -1.208 0.999 -0.272
H10 0.533 0.846 -1.046
H11 0.336 0.729 2.474
H12 0.410 2.891 1.280
H13 2.219 1.171 1.072

Relaxed:
atom x y z
O1 -2.001 -1.865 -1.448
C2 -0.877 -1.439 -1.429
C3 -0.214 -0.925 -0.171
Cl4 1.419 -1.659 -0.100
C5 -0.127 0.593 -0.196
Si6 0.744 1.354 1.291
H7 -0.261 -1.362 -2.342
H8 -0.765 -1.286 0.694
H9 -1.149 0.983 -0.232
H10 0.371 0.917 -1.115
H11 0.261 0.686 2.515
H12 0.395 2.787 1.344
H13 2.205 1.216 1.191

CP(C)CC(=C=O)CF:

Relaxed:
atom x y z
C1 0.487 1.862 0.761
P2 -0.462 0.334 1.126
C3 -2.163 1.024 1.126
C4 -0.465 -0.394 -0.579
C5 0.864 -1.028 -0.906
C6 1.703 -0.456 -1.747
O7 2.447 0.065 -2.472
C8 1.238 -2.339 -0.306
F9 0.480 -3.367 -0.870
H10 0.053 2.420 -0.070
H11 0.504 2.498 1.645
H12 1.516 1.602 0.518
H13 -2.887 0.213 1.183
H14 -2.296 1.655 2.004
H15 -2.362 1.617 0.231
H16 -0.724 0.377 -1.309
H17 -1.239 -1.162 -0.630
H18 2.287 -2.578 -0.466
H19 1.018 -2.341 0.761

10192 meV higher:
atom x y z
C1 0.259 1.889 0.727
P2 -0.378 0.268 1.171
C3 -2.077 1.023 1.005
C4 -0.480 -0.533 -0.718
C5 0.989 -1.051 -1.076
C6 1.837 -0.616 -1.717
O7 2.474 -0.076 -2.489
C8 1.164 -2.368 -0.451
F9 0.696 -3.248 -0.787
H10 -0.007 2.277 -0.102
H11 0.371 2.583 1.685
H12 1.384 1.558 0.620
H13 -3.117 0.216 0.963
H14 -2.454 1.704 2.013
H15 -2.498 1.739 0.350
H16 -0.692 0.174 -1.328
H17 -1.104 -1.223 -0.465
H18 2.214 -2.596 -0.425
H19 1.265 -2.565 0.730

NC/C=C\C[N+](=O)[O-]:

1055 meV higher:
atom x y z
N1 -0.753 1.058 -1.292
C2 -0.790 1.589 -0.026
C3 -0.483 0.663 1.188
C4 -0.038 -0.615 1.167
C5 0.110 -1.465 0.004
N6 1.548 -1.535 -0.478
O7 2.115 -2.486 -0.032
O8 1.975 -0.642 -1.214
H9 0.249 0.891 -1.538
H10 -1.111 1.725 -1.946
H11 -0.307 2.605 0.212
H12 -1.893 1.881 0.220
H13 -0.421 1.257 2.170
H14 0.231 -1.045 2.030
H15 -0.135 -2.612 0.304
H16 -0.429 -1.142 -0.834

Relaxed:
atom x y z
N1 -0.732 1.050 -1.273
C2 -0.829 1.601 0.071
C3 -0.399 0.682 1.175
C4 -0.010 -0.595 1.164
C5 0.086 -1.503 -0.023
N6 1.519 -1.561 -0.475
O7 2.202 -2.494 -0.088
O8 1.919 -0.646 -1.183
H9 0.239 0.882 -1.513
H10 -1.093 1.718 -1.939
H11 -0.258 2.530 0.203
H12 -1.873 1.868 0.255
H13 -0.398 1.168 2.145
H14 0.288 -1.037 2.106
H15 -0.172 -2.524 0.238
H16 -0.488 -1.136 -0.864

O=[N+]([O-])/C=C(/O)Cc1ccccc1:

Relaxed:
atom x y z
O1 -0.978 -4.825 1.265
N2 -0.979 -3.694 0.789
O3 -1.818 -3.285 -0.012
C4 0.073 -2.830 1.216
C5 0.218 -1.561 0.794
O6 1.275 -0.906 1.306
C7 -0.670 -0.816 -0.178
C8 -0.221 0.602 -0.415
C9 -0.756 1.652 0.332
C10 -0.321 2.958 0.132
C11 0.662 3.227 -0.814
C12 1.205 2.188 -1.561
C13 0.766 0.884 -1.361
H14 0.752 -3.289 1.914
H15 1.295 -0.012 0.941
H16 -0.699 -1.374 -1.112
H17 -1.689 -0.838 0.203
H18 -1.523 1.444 1.066
H19 -0.750 3.761 0.713
H20 1.000 4.242 -0.969
H21 1.967 2.393 -2.300
H22 1.188 0.077 -1.949

2915 meV higher:
atom x y z
O1 -0.978 -4.825 1.265
N2 -0.979 -3.694 0.789
O3 -1.818 -3.285 -0.012
C4 -0.130 -2.693 1.007
C5 0.218 -1.561 0.794
O6 1.275 -0.906 1.306
C7 -0.670 -0.816 -0.178
C8 -0.221 0.602 -0.415
C9 -0.756 1.652 0.332
C10 -0.321 2.958 0.132
C11 0.662 3.227 -0.814
C12 1.205 2.188 -1.561
C13 0.766 0.884 -1.361
H14 0.752 -3.289 1.914
H15 1.295 -0.012 0.941
H16 -0.699 -1.374 -1.112
H17 -1.689 -0.838 0.203
H18 -1.523 1.444 1.066
H19 -0.750 3.761 0.713
H20 1.000 4.242 -0.969
H21 1.967 2.393 -2.300
H22 1.188 0.077 -1.949

C/N=C(\CN)Cc1ccc(N)cc1:

Relaxed:
atom x y z
C1 -1.947 3.387 0.009
N2 -1.297 2.488 0.955
C3 -1.371 1.235 0.742
C4 -2.067 0.584 -0.439
N5 -1.244 0.709 -1.647
C6 -0.685 0.298 1.705
C7 0.367 -0.519 0.997
C8 1.506 0.102 0.480
C9 2.461 -0.616 -0.222
C10 2.306 -1.990 -0.431
N11 3.236 -2.703 -1.192
C12 1.170 -2.617 0.080
C13 0.219 -1.886 0.784
H14 -1.795 3.084 -1.027
H15 -1.549 4.387 0.152
H16 -3.019 3.426 0.213
H17 -3.015 1.093 -0.621
H18 -2.296 -0.456 -0.179
H19 -1.711 0.262 -2.426
H20 -0.369 0.218 -1.509
H21 -0.251 0.898 2.503
H22 -1.426 -0.374 2.145
H23 1.636 1.167 0.622
H24 3.334 -0.113 -0.618
H25 4.161 -2.305 -1.188
H26 3.268 -3.687 -0.984
H27 1.031 -3.680 -0.074
H28 -0.653 -2.395 1.176

542 meV higher:
atom x y z
C1 -1.937 3.360 -0.009
N2 -1.285 2.467 0.936
C3 -1.370 1.269 0.756
C4 -2.124 0.604 -0.442
N5 -1.249 0.720 -1.638
C6 -0.691 0.307 1.699
C7 0.375 -0.513 1.032
C8 1.529 0.086 0.468
C9 2.454 -0.623 -0.185
C10 2.312 -2.024 -0.437
N11 3.206 -2.700 -1.195
C12 1.167 -2.641 0.071
C13 0.225 -1.866 0.797
H14 -1.807 3.087 -1.017
H15 -1.562 4.378 0.155
H16 -2.993 3.448 0.194
H17 -3.042 1.100 -0.614
H18 -2.265 -0.447 -0.131
H19 -1.713 0.275 -2.458
H20 -0.366 0.220 -1.544
H21 -0.218 0.884 2.488
H22 -1.395 -0.339 2.152
H23 1.627 1.177 0.603
H24 3.319 -0.127 -0.627
H25 4.144 -2.296 -1.193
H26 3.277 -3.723 -0.991
H27 1.044 -3.689 -0.088
H28 -0.672 -2.405 1.196